# Geometry, calculated (isolated molecules, Å, at the energy minimum)

44
C12H20ClN5O4S2
H 2.9529 -0.5691 -0.2636
H -1.9125 -1.1076 -0.0816
C -0.6984 1.3385 2.3994
C -1.8206 2.9552 -1.9046
H -0.3402 4.0947 0.5930
C -0.8303 -2.6228 1.4053
H -0.3756 -0.3486 3.7147
S -0.6032 1.2354 -3.6730
C 0.9869 -2.7256 -0.1555
Cl -3.4343 0.8144 -2.8172
C 0.0636 0.3400 3.0057
C -1.8300 1.4856 -2.3915
C -0.8114 3.1106 0.5869
H -1.0317 -1.7397 -1.4939
H -1.8375 3.2289 0.9397
H -1.7532 1.4348 2.6202
N 1.9778 0.9550 1.8998
H 2.5472 -3.7793 0.5207
N -0.0666 -1.8932 0.3924
H 2.2362 -1.6081 2.0431
H 0.6123 -3.6618 -0.6009
O 2.7076 -2.0292 1.3081
N 1.8778 -3.1263 0.9129
C 1.2997 1.9320 1.3170
N 2.4231 -0.5114 -1.1290
O 3.0469 -2.8428 -1.6879
H -1.5160 3.7060 -2.6277
S 1.9136 -1.9870 -1.5563
C -1.3303 1.0978 -0.9778
H -1.5376 -1.9379 1.8679
C -0.0741 2.1561 1.4831
N 1.3448 0.1266 2.7358
C -0.8017 2.5258 -0.8216
O 0.9971 -1.8226 -2.6458
C -0.9292 -1.2162 -0.5410
H 1.6190 0.1009 -1.0299
H -0.2223 0.0039 -3.2940
H -2.7858 3.2144 -1.4727
H 1.8856 2.5530 0.6495
O -0.3994 0.0879 -0.7909
H -2.2114 0.9433 -0.3421
H -1.3865 -3.4697 0.9828
H -0.1555 -3.0031 2.1641
H 0.2032 2.5613 -1.2435

Structure: CN(CO[C@H]1[C@H](Cc2ccnnc2)C[C@]1(S)Cl)[C@H](NO)S(N)(=O)=O